## Calculated conformers (isolated molecules, atoms numbered as in the SMILES, hydrogens last, machine-learned potential, ±0.4 kJ/mol)

### C[C@@H]1CCNCN1C(=O)N[C@]12SC[C@@H](CO)C[C@@H]1CCCC[C@H]2Cl

conformer	shape	relative energy (kJ/mol)
1	C6-N7-C8-O9 -5°; N7-C8-N10-C11 164°; C8-N10-C11-S12 -59°; C13-C14-C15-O16 75°; C14-C15-O16-H42 -52°; N10 on C11 axial; C23 on C11 equatorial; C15 on C14 axial; C19 on C18 equatorial	0.00
2	C6-N7-C8-O9 180°; N7-C8-N10-C11 179°; C8-N10-C11-S12 -171°; C13-C14-C15-O16 -68°; C14-C15-O16-H42 74°; hydrogen bond N10-H···N5 2.21 Å	4.89
3	C6-N7-C8-O9 140°; N7-C8-N10-C11 171°; C8-N10-C11-S12 -64°; C13-C14-C15-O16 -176°; C14-C15-O16-H42 67°; N10 on C11 axial; C23 on C11 equatorial; C15 on C14 axial; C19 on C18 equatorial	11.70
4	C6-N7-C8-O9 0°; N7-C8-N10-C11 163°; C8-N10-C11-S12 -168°; C13-C14-C15-O16 -67°; C14-C15-O16-H42 76°	13.37
5	C6-N7-C8-O9 -134°; N7-C8-N10-C11 171°; C8-N10-C11-S12 -61°; C13-C14-C15-O16 75°; C14-C15-O16-H42 -52°; N10 on C11 axial; C23 on C11 equatorial; C15 on C14 axial; C19 on C18 equatorial	16.68

### C[C@@H]1CCO[C@@H](C(F)(F)F)[C@@H]1[C@@H](O)C(N)=O

conformer	shape	relative energy (kJ/mol)
1	O5-C6-C7-F8 74°; C6-C11-C12-O13 -68°; C11-C12-O13-H28 122°; C11-C12-C14-N15 59°; C12-C14-N15-H29 -176°; C1 on C2 equatorial; C7 on C6 axial; C12 on C11 axial; hydrogen bond O13-H···O16 1.94 Å	0.00
2	O5-C6-C7-F8 72°; C6-C11-C12-O13 169°; C11-C12-O13-H28 122°; C11-C12-C14-N15 67°; C12-C14-N15-H29 172°; C1 on C2 axial; C7 on C6 equatorial; C12 on C11 equatorial; hydrogen bond O13-H···O16 1.93 Å	1.16
3	O5-C6-C7-F8 -175°; C6-C11-C12-O13 -43°; C11-C12-O13-H28 144°; C11-C12-C14-N15 41°; C12-C14-N15-H29 -177°; C1 on C2 axial; C7 on C6 equatorial; C12 on C11 equatorial; hydrogen bond O13-H···O16 1.94 Å	3.70
4	O5-C6-C7-F8 64°; C6-C11-C12-O13 -38°; C11-C12-O13-H28 68°; C11-C12-C14-N15 -153°; C12-C14-N15-H29 -175°; C1 on C2 axial; C7 on C6 equatorial; C12 on C11 equatorial	6.13
5	O5-C6-C7-F8 -166°; C6-C11-C12-O13 -65°; C11-C12-O13-H28 -158°; C11-C12-C14-N15 -115°; C12-C14-N15-H29 8°; C1 on C2 equatorial; C7 on C6 axial; C12 on C11 axial	7.11

### C[C@@H]1CCO[C@@H](C(F)(F)F)[C@@H]1[C@H](O)C(N)=O

conformer	shape	relative energy (kJ/mol)
1	O5-C6-C7-F8 73°; C6-C11-C12-O13 -53°; C11-C12-O13-H28 90°; C11-C12-C14-N15 130°; C12-C14-N15-H29 4°; C1 on C2 axial; C7 on C6 equatorial; C12 on C11 equatorial	0.00
2	O5-C6-C7-F8 -164°; C6-C11-C12-O13 -69°; C11-C12-O13-H28 46°; C11-C12-C14-N15 138°; C12-C14-N15-H29 -4°; C1 on C2 equatorial; C7 on C6 axial; C12 on C11 axial; hydrogen bond O13-H···O5 2.13 Å	0.60
3	O5-C6-C7-F8 75°; C6-C11-C12-O13 62°; C11-C12-O13-H28 162°; C11-C12-C14-N15 102°; C12-C14-N15-H29 -10°; C1 on C2 equatorial; C7 on C6 axial; C12 on C11 axial	9.43

### C[C@@H]1CCO[C@@H](C(F)(F)F)[C@H]1[C@@H](O)C(N)=O

conformer	shape	relative energy (kJ/mol)
1	O5-C6-C7-F8 51°; C6-C11-C12-O13 60°; C11-C12-O13-H28 -45°; C11-C12-C14-N15 -130°; C12-C14-N15-H29 -2°; C1 on C2 axial; C7 on C6 equatorial; C12 on C11 axial; hydrogen bond O13-H···O5 2.10 Å	0.00
2	O5-C6-C7-F8 -164°; C6-C11-C12-O13 90°; C11-C12-O13-H28 -81°; C11-C12-C14-N15 -142°; C12-C14-N15-H29 7°; C1 on C2 equatorial; C7 on C6 axial; C12 on C11 equatorial	9.38
3	O5-C6-C7-F8 -162°; C6-C11-C12-O13 -54°; C11-C12-O13-H28 144°; C11-C12-C14-N15 49°; C12-C14-N15-H29 -21°; C1 on C2 equatorial; C7 on C6 axial; C12 on C11 equatorial; hydrogen bond O13-H···O16 1.93 Å	25.62
4	O5-C6-C7-F8 -165°; C6-C11-C12-O13 -50°; C11-C12-O13-H28 71°; C11-C12-C14-N15 -152°; C12-C14-N15-H29 0°; C1 on C2 equatorial; C7 on C6 axial; C12 on C11 equatorial	26.82
5	O5-C6-C7-F8 171°; C6-C11-C12-O13 61°; C11-C12-O13-H28 -46°; C11-C12-C14-N15 83°; C12-C14-N15-H29 175°; C1 on C2 axial; C7 on C6 equatorial; C12 on C11 axial; hydrogen bond O13-H···O5 2.10 Å	27.41

### C[C@@H]1CCO[C@@](/N=C/c2ccc([C@@H](N)C=O)cn2)(C(N)=O)O1

conformer	shape	relative energy (kJ/mol)
1	O5-C6-N7-C8 -146°; N7-C8-C9-C10 -1°; C11-C12-C13-N14 96°; C12-C13-N14-H35 158°; C12-C13-C15-O16 -127°; C1 on C2 equatorial; N7 on C6 equatorial; C19 on C6 axial	0.00
2	O5-C6-N7-C8 -157°; N7-C8-C9-C10 4°; C11-C12-C13-N14 -34°; C12-C13-N14-H35 151°; C12-C13-C15-O16 -135°	5.95
3	O5-C6-N7-C8 -123°; N7-C8-C9-C10 2°; C11-C12-C13-N14 94°; C12-C13-N14-H35 163°; C12-C13-C15-O16 -127°	14.81
4	O5-C6-N7-C8 27°; N7-C8-C9-C10 -1°; C11-C12-C13-N14 159°; C12-C13-N14-H35 -173°; C12-C13-C15-O16 104°	15.81
5	O5-C6-N7-C8 -147°; N7-C8-C9-C10 3°; C11-C12-C13-N14 155°; C12-C13-N14-H35 -173°; C12-C13-C15-O16 106°	17.13

### C[C@@H]1CCO[C@](/N=C/c2ccc([C@@H](N)C=O)cn2)(C(N)=O)O1

conformer	shape	relative energy (kJ/mol)
1	O5-C6-N7-C8 -26°; N7-C8-C9-C10 1°; C11-C12-C13-N14 -54°; C12-C13-N14-H35 -28°; C12-C13-C15-O16 -111°	0.00
2	O5-C6-N7-C8 116°; N7-C8-C9-C10 5°; C11-C12-C13-N14 151°; C12-C13-N14-H35 -88°; C12-C13-C15-O16 -135°	1.12
3	O5-C6-N7-C8 117°; N7-C8-C9-C10 6°; C11-C12-C13-N14 125°; C12-C13-N14-H35 98°; C12-C13-C15-O16 -114°	4.13
4	O5-C6-N7-C8 150°; N7-C8-C9-C10 1°; C11-C12-C13-N14 98°; C12-C13-N14-H35 156°; C12-C13-C15-O16 -127°; C1 on C2 axial; N7 on C6 equatorial; C19 on C6 axial	4.49
5	O5-C6-N7-C8 136°; N7-C8-C9-C10 -1°; C11-C12-C13-N14 -175°; C12-C13-N14-H35 -175°; C12-C13-C15-O16 112°	8.23